Geometry and vibrations (computed, isolated molecules, Å, at the energy minimum)

**Clc1ccc(-c2ccc(-c3cccs3)cc2)cc1, C16H11ClS**

29
C16H11ClS
H 1.0778 0.8667 2.3038
C -1.0314 -1.2213 0.6837
C -1.2838 -2.2362 5.2044
H -1.6021 -2.9887 5.9053
H -1.2665 -1.3316 -1.4376
C 0.8059 0.7892 0.1846
C -0.5818 0.6658 -3.2336
H -0.2314 0.7857 4.2662
C -0.7645 -0.8313 -0.6206
S -1.2087 -2.5941 3.5336
C -0.6584 -1.0075 3.1442
Cl 1.3060 1.8989 -6.5237
H -1.7586 -2.0010 0.8686
C 1.7347 0.9454 -2.6753
C -0.5394 -0.2487 4.2814
C 2.0088 1.3432 -3.9769
H -0.8785 -0.5224 6.4504
H -1.1174 1.1211 -5.2682
H 2.5448 0.8798 -1.9622
C 0.5477 0.3950 1.4881
C -0.3234 1.0626 -4.5389
H -1.5961 0.4259 -2.9464
C -0.3812 -0.6136 1.7610
C 0.9739 1.3995 -4.9001
C 0.1562 0.1826 -0.8939
C 0.4389 0.6015 -2.2816
C -0.8987 -0.9512 5.4609
H 1.5135 1.5865 0.0016
H 3.0137 1.5985 -4.2786

Frequencies (harmonic, cm-1): 30, 34, 52, 73, 94, 128, 177, 192, 240, 298, 341, 366, 406, 411, 418, 423, 506, 515, 523, 558, 593, 635, 643, 651, 707, 710, 725, 749, 764, 783, 830, 841, 844, 849, 868, 870, 916, 965, 972, 979, 984, 987, 1022, 1036, 1050, 1072, 1100, 1122, 1124, 1134, 1198, 1209, 1239, 1284, 1290, 1305, 1319, 1329, 1340, 1388, 1421, 1448, 1474, 1523, 1549, 1581, 1599, 1621, 1646, 1660, 3177, 3180, 3189, 3189, 3194, 3198, 3212, 3213, 3214, 3227, 3256
Zero-point energy: 574.1 kJ/mol
Entropy at 298.15 K (vibrations below 60 cm^-1 counted as 60): 513.2 J/(mol K)
Rotational constants (GHz): 1.881, 0.106, 0.103

**Clc1ccc(Br)cc1, C6H4BrCl**

12
C6H4BrCl
H -1.4522 -1.9903 -0.1478
C -0.8095 -1.1254 -0.0842
C -0.5326 1.2462 0.3041
Br -3.1985 0.2900 0.5043
H 0.9915 -2.2082 -0.5407
Cl 3.0657 -0.2758 -0.5007
H -0.9617 2.2084 0.5391
C 0.8342 1.1220 0.0852
C -1.3414 0.1213 0.2162
H 1.4810 1.9842 0.1472
C 1.3664 -0.1237 -0.2190
C 0.5572 -1.2487 -0.3037

Frequencies (harmonic, cm-1): 89, 189, 264, 282, 336, 414, 486, 508, 634, 703, 746, 833, 833, 960, 980, 1030, 1095, 1117, 1120, 1193, 1291, 1319, 1418, 1512, 1617, 1622, 3207, 3208, 3220, 3222
Zero-point energy: 212.0 kJ/mol
Entropy at 298.15 K (vibrations below 60 cm^-1 counted as 60): 355.1 J/(mol K)
Rotational constants (GHz): 5.700, 0.445, 0.413

**FC(F)(F)Oc1ccc(-c2ccncc2)cc1, C12H8F3NO**

25
C12H8F3NO
H -0.5347 -2.6245 1.8279
C -1.9561 0.1328 -2.1747
H -1.3011 -1.9066 -0.4146
C 0.6465 -0.8757 2.1384
O 1.0101 -1.4069 3.3702
H 0.9772 1.6932 -0.0079
N -1.5097 1.2122 -4.2771
F 2.9553 -0.3910 3.7693
C 0.1919 1.0659 -2.5841
H -3.3269 0.3759 -3.8073
C -0.2729 1.4519 -3.8342
H 1.2149 1.2728 -2.3031
C -0.6448 -1.2668 0.1586
C 1.7396 -0.6798 4.2367
F 1.8784 -1.3975 5.3339
C -0.2169 -1.6814 1.4090
C 0.6498 0.7374 0.3769
H 0.3834 1.9740 -4.5184
C 1.0891 0.3386 1.6350
F 1.1545 0.4739 4.5576
C -0.6632 0.3857 -1.7174
C -0.2166 -0.0501 -0.3794
H 1.7545 0.9754 2.1942
C -2.3243 0.5605 -3.4435
H -2.6779 -0.3699 -1.5461

Frequencies (harmonic, cm-1): 18, 50, 67, 80, 99, 146, 202, 241, 298, 351, 386, 409, 413, 420, 456, 518, 539, 566, 625, 627, 640, 677, 711, 729, 751, 759, 824, 830, 835, 865, 885, 946, 964, 982, 982, 1005, 1009, 1032, 1056, 1092, 1109, 1136, 1205, 1213, 1243, 1248, 1254, 1258, 1294, 1318, 1326, 1347, 1362, 1436, 1457, 1525, 1560, 1596, 1636, 1646, 1663, 3173, 3175, 3192, 3193, 3198, 3199, 3215, 3239
Zero-point energy: 469.5 kJ/mol
Entropy at 298.15 K (vibrations below 60 cm^-1 counted as 60): 486.0 J/(mol K)
Rotational constants (GHz): 1.840, 0.176, 0.168

**FC(F)(F)Oc1ccc(C2CC2)cc1, C10H9F3O**

23
C10H9F3O
C -0.8468 1.4343 -0.4552
H -1.2883 -1.3995 2.3528
F -1.4769 2.9403 -2.8936
H 1.7276 -2.0004 2.1454
F 0.3102 3.8990 -3.6101
H 1.9416 0.1614 -1.8800
H 0.3071 -3.3412 0.5684
C 0.7326 -2.2717 2.4658
C -0.2179 3.2571 -2.5847
C -0.4172 -1.6104 1.7484
C -1.0325 0.4699 0.5328
C -0.1147 -3.0710 1.5252
C 0.9075 -0.7140 -0.2042
C 1.1103 0.2332 -1.1941
O 0.5472 2.1797 -2.3481
H 1.6019 -1.5399 -0.1250
F -0.2664 4.0955 -1.5475
H 0.6262 -2.4476 3.5249
H -1.8746 0.5717 1.2044
C 0.2315 1.3007 -1.3134
H -1.5371 2.2580 -0.5344
H -0.8002 -3.7920 1.9427
C -0.1710 -0.6133 0.6794

Frequencies (harmonic, cm-1): 13, 57, 71, 117, 128, 172, 249, 303, 335, 404, 418, 419, 458, 525, 539, 588, 625, 636, 710, 725, 737, 795, 822, 832, 834, 842, 924, 928, 946, 959, 975, 1037, 1053, 1068, 1076, 1134, 1136, 1204, 1206, 1207, 1208, 1245, 1255, 1261, 1301, 1331, 1348, 1417, 1461, 1477, 1517, 1558, 1638, 1666, 3144, 3148, 3170, 3181, 3183, 3212, 3231, 3237, 3244
Zero-point energy: 452.4 kJ/mol
Entropy at 298.15 K (vibrations below 60 cm^-1 counted as 60): 454.8 J/(mol K)
Rotational constants (GHz): 2.437, 0.290, 0.277

**FC(F)(F)Oc1ccc(OC(F)(F)F)cc1, C8H4F6O2**

20
C8H4F6O2
C -1.0361 -1.0923 1.0278
F -0.8794 3.1431 -1.8342
H 0.8274 1.5740 -1.0509
C 0.1515 -1.4014 0.3776
H 1.7449 -0.6729 -0.8770
C 0.8223 -0.4481 -0.3683
C -1.5570 0.1849 0.9299
F 2.7786 -2.4840 0.3937
O -1.5135 2.3855 0.1641
F 1.6692 -3.0694 -1.3492
F 1.8483 -4.4215 0.3138
O 0.5674 -2.7161 0.5563
C -0.8871 1.1444 0.1819
F -1.7762 4.4460 -0.3767
C 0.2965 0.8402 -0.4677
C -0.9803 3.4068 -0.5310
H -1.5375 -1.8563 1.6023
C 1.7023 -3.1545 -0.0188
F 0.2368 3.7409 -0.0998
H -2.4780 0.4508 1.4262

Frequencies (harmonic, cm-1): 15, 16, 72, 81, 90, 161, 168, 246, 308, 341, 382, 415, 421, 437, 458, 517, 521, 558, 624, 626, 628, 647, 709, 710, 720, 807, 815, 840, 847, 946, 948, 948, 972, 1038, 1135, 1211, 1211, 1213, 1241, 1252, 1255, 1270, 1300, 1302, 1354, 1357, 1468, 1553, 1655, 1666, 3212, 3225, 3236, 3248
Zero-point energy: 313.4 kJ/mol
Entropy at 298.15 K (vibrations below 60 cm^-1 counted as 60): 477.8 J/(mol K)
Rotational constants (GHz): 1.593, 0.206, 0.195